Proton affinities of CC(=O)c1ccc(C(N)=O)nc1, calculated (gas phase, 298.15 K, ±0.5 kcal/mol):

ion formed: atom | proton affinity (kcal/mol)
- CC(=O)c1ccc(C(N)=O)[nH+]c1: N | 217.6
- CC(=O)c1ccc(C(N)=[OH+])nc1: O | 211.5
- CC(=[OH+])c1ccc(C(N)=O)nc1: O | 196.8